# Conformers (calculated, gas phase, atoms numbered as in the SMILES, hydrogens last, from a machine-learned potential, ±0.4 kJ/mol)

## Cc1nnnn1/C=N\OCCCc1ccc2ccccc2c1

conformer	shape	ΔE (kJ/mol)
1	N5-N6-C7-N8 -147°; C7-N8-O9-C10 175°; N8-O9-C10-C11 -169°; O9-C10-C11-C12 76°; C10-C11-C12-C13 -63°	0.0
2	N5-N6-C7-N8 21°; C7-N8-O9-C10 170°; N8-O9-C10-C11 -71°; O9-C10-C11-C12 -59°; C10-C11-C12-C13 76°	0.1

## Cc1nnnn1CCCc1cnn[nH]1

conformer	shape	ΔE (kJ/mol)
1	N5-N6-C7-C8 89°; N6-C7-C8-C9 -61°; C7-C8-C9-C10 -60°; C8-C9-C10-C11 -91°; hydrogen bond N14-H···N5 2.16 Å	0.0
2	N5-N6-C7-C8 48°; N6-C7-C8-C9 45°; C7-C8-C9-C10 48°; C8-C9-C10-C11 54°	7.7
3	N5-N6-C7-C8 44°; N6-C7-C8-C9 54°; C7-C8-C9-C10 51°; C8-C9-C10-C11 -112°	12.1
4	N5-N6-C7-C8 -102°; N6-C7-C8-C9 48°; C7-C8-C9-C10 -88°; C8-C9-C10-C11 -69°	13.4
5	N5-N6-C7-C8 -90°; N6-C7-C8-C9 65°; C7-C8-C9-C10 64°; C8-C9-C10-C11 -95°	16.4

## Cc1nnoc1C(=O)c1cccc2[nH]nnc12

conformer	shape	ΔE (kJ/mol)
1	O5-C6-C7-O8 -153°; C6-C7-C9-C10 -143°	0.0
2	O5-C6-C7-O8 26°; C6-C7-C9-C10 -145°	4.9